Reaction enthalpies from bond strengths, calculated (gas phase, 298.15 K, bond dissociation enthalpies in kJ/mol, from a machine-learned potential, ±2 kJ/mol)

C=Cc1cccc(N)n1 + hydrogen fluoride (F) → NF + 2-vinylpyridine (C=Cc1ccccn1)
Broken: N-C in C=Cc1cccc(N)n1 438, F-H in hydrogen fluoride (F) 570
Formed: N-F in NF 292, C-H in 2-vinylpyridine (C=Cc1ccccn1) 447
ΔH = 1008 - 739 = 269 kJ/mol

CCc1cccc(N)n1 + hydrogen chloride (Cl) → Nc1cccc(CCl)n1 + methane (C)
Broken: C-C in CCc1cccc(N)n1 329, Cl-H in hydrogen chloride (Cl) 431
Formed: C-Cl in Nc1cccc(CCl)n1 300, C-H in methane (C) 438
ΔH = 760 - 738 = 22 kJ/mol